Electron affinities of radicals, calculated (gas phase, 298.15 K, ±2 kJ/mol)

radical: anion, electron affinity (kJ/mol)
N#Cc1ccc(CC(=O)[CH]CO)cc1: N#Cc1ccc(CC(=O)[CH-]CO)cc1, 260
N#Cc1ccc(CC(=O)CC[O])cc1: N#Cc1ccc(CC(=O)CC[O-])cc1, 280
N#Cc1ccc([CH]C(=O)CCO)cc1: N#Cc1ccc([CH-]C(=O)CCO)cc1, 289